**Computed tautomers (isolated molecules, 298.15 K, ±0.03 eV)**

{"tautomer_a": "C=CC=C(C(=O)C(=N)O)c1ccncc1", "tautomer_b": "C=CC=C(C(=O)C(N)=O)c1ccncc1", "delta_h_a_to_b_ev": -0.489, "delta_g_a_to_b_ev": -0.506, "b_at_equilibrium": ">99"}
{"tautomer_a": "C=CC=C(C(O)=C1CC1)[Si](C)(C)C", "tautomer_b": "C=CC=C(C(=O)C1CC1)[Si](C)(C)C", "delta_h_a_to_b_ev": -0.971, "delta_g_a_to_b_ev": -0.966, "b_at_equilibrium": ">99"}
{"tautomer_a": "C=CC=C(C(O)=C1CCC1)C1CO1", "tautomer_b": "C=CC=C(C(=O)C1CCC1)C1CO1", "delta_h_a_to_b_ev": -0.472, "delta_g_a_to_b_ev": -0.466, "b_at_equilibrium": ">99"}
{"tautomer_a": "C=CC=C(C(O)=C1CCC1)S(C)(=O)=O", "tautomer_b": "C=CC=C(C(=O)C1CCC1)S(C)(=O)=O", "delta_h_a_to_b_ev": -0.254, "delta_g_a_to_b_ev": -0.270, "b_at_equilibrium": ">99"}
{"tautomer_a": "C=CC=C(C(O)=CC#N)C(F)F", "tautomer_b": "C=CC=C(C(=O)CC#N)C(F)F", "delta_h_a_to_b_ev": -0.156, "delta_g_a_to_b_ev": -0.177, "b_at_equilibrium": ">99"}
{"tautomer_a": "C=CC=C(C(O)=CC(=C)O)C1CCC1", "tautomer_b": "C=CC=C(C(=O)CC(C)=O)C1CCC1", "delta_h_a_to_b_ev": -0.718, "delta_g_a_to_b_ev": -0.742, "b_at_equilibrium": ">99"}
{"tautomer_a": "C=CC=C(C(=O)C=C(C)O)C1CCC1", "tautomer_b": "C=CC=C(C(=O)CC(C)=O)C1CCC1", "delta_h_a_to_b_ev": 0.118, "delta_g_a_to_b_ev": 0.087, "b_at_equilibrium": 3}
{"tautomer_a": "C=CC=C(C(O)=CC(C)=O)C1CCC1", "tautomer_b": "C=CC=C(C(=O)CC(C)=O)C1CCC1", "delta_h_a_to_b_ev": 0.083, "delta_g_a_to_b_ev": 0.074, "b_at_equilibrium": 5}
{"tautomer_a": "C=CC=C(C(=O)CC(=C)O)C1CCC1", "tautomer_b": "C=CC=C(C(=O)CC(C)=O)C1CCC1", "delta_h_a_to_b_ev": -0.473, "delta_g_a_to_b_ev": -0.507, "b_at_equilibrium": ">99"}